**Enthalpies of isomers, calculated (gas phase, 298.15 K)**

C4H8BNO4 (±0.8 kJ/mol):

isomer,relative enthalpy (kJ/mol)
COC(=O)C/N=C/B(O)O,0.0
COC(=O)C/N=C\B(O)O,19.4

C13H16O4 (±3 kJ/mol):

isomer,relative enthalpy (kJ/mol)
COC[C@@H]1COC(=O)[C@H]1c1ccc(OC)cc1,0.0
C=C[C@@H](OC(=O)CCCO)Oc1ccccc1,7.7